Geometry, calculated (isolated molecules, Å, at the energy minimum):

30
C9H14N4O2S
H 1.646 -3.161 1.225
C -2.237 3.481 -0.266
H -0.189 3.139 -0.883
H 2.592 -1.236 -0.247
H 0.267 -2.243 -0.794
S 0.816 0.448 -1.727
H 2.677 0.388 0.431
H 0.214 0.520 0.505
C -0.173 -1.522 -0.101
C -0.230 -2.119 1.303
H 1.105 -2.800 2.855
C 0.687 -0.262 -0.099
N -3.810 1.950 -0.913
H -2.065 4.411 0.256
H 3.026 -1.348 2.188
H -0.746 -1.421 1.970
N -2.882 1.217 -1.502
H 1.588 -0.398 2.514
C -1.211 2.794 -0.873
C -1.605 1.614 -1.492
N -0.750 0.759 -2.175
C 2.096 -0.534 0.429
C 2.019 -1.134 1.830
H -1.182 -1.297 -0.451
O 1.479 1.705 -1.607
C 1.167 -2.398 1.844
O 1.258 -0.546 -2.646
N -3.512 3.066 -0.283
H -1.223 -0.041 -2.576
H -0.823 -3.033 1.283
SMILES: O=S(=O)(Nc1ccnnn1)C1CCCCC1

18
C5H10FNO
H 1.023 -1.581 0.733
H 2.324 2.082 -0.938
O -1.422 0.898 -1.323
H -1.423 -2.117 -0.596
C -2.023 -1.226 -0.412
F 2.610 0.137 -0.507
H -2.479 -1.326 0.572
H -0.536 -1.527 1.579
H 1.268 0.922 -1.787
H 0.070 2.172 0.003
H 0.792 -0.505 2.111
C 1.736 1.171 -0.837
N -0.149 0.147 0.381
C 0.698 1.318 0.247
H -2.800 -1.152 -1.164
H 1.188 1.495 1.204
C 0.305 -0.933 1.237
C -1.182 0.024 -0.502
SMILES: CC(=O)N(C)CCF

53
C18H29FN2O2S
C -2.015 -1.682 -0.309
C 0.484 -1.706 0.227
H -1.473 1.715 0.702
H 1.590 -4.143 0.378
H 1.752 3.299 -0.403
C -1.281 3.815 0.967
S 0.834 5.698 0.883
C -3.055 -1.986 -1.384
C 1.763 3.007 0.647
H 2.699 4.649 1.717
H -1.463 -4.778 -2.669
H -0.219 -0.282 1.609
H 0.585 1.862 2.011
C 0.625 2.031 0.932
H -1.355 -3.125 -3.254
H 1.293 3.988 2.518
H -0.399 -1.299 -1.653
C -1.544 -3.732 -2.363
H -0.292 -5.413 -0.523
H -1.128 3.902 2.044
C -0.469 -3.419 -1.323
H 5.171 2.283 0.440
H 0.510 -3.505 -1.810
C 4.233 2.644 0.030
N 0.392 -2.661 1.322
H -2.894 -1.317 -2.235
H 0.573 -4.693 1.716
H 4.019 2.146 -0.916
C 0.604 -4.030 0.853
H 4.288 3.715 -0.170
C 0.943 0.707 0.247
H -2.221 -2.273 0.586
H -4.057 -1.780 -1.004
C 1.695 4.255 1.541
O 1.633 0.655 -0.762
C -0.728 5.057 0.282
O 3.219 1.636 1.943
H -3.209 -4.102 -1.037
C -0.604 -1.975 -0.816
H -3.676 -3.619 -2.654
H 1.455 -1.746 -0.283
C -0.749 2.486 0.430
H -1.419 5.892 0.397
H 1.109 -2.427 1.999
H -0.733 2.525 -0.660
H -2.359 3.827 0.799
C 3.098 2.340 0.963
H -2.086 -0.632 -0.018
N 0.387 -0.387 0.813
H -1.439 -4.405 0.350
C -2.953 -3.430 -1.860
C -0.471 -4.401 -0.153
F -0.658 4.811 -1.089
SMILES: CC(=O)[C@@H]1CS[C@@H](F)CC[C@H]1C(=O)N[C@H]1NCC[C@H]2CCCC[C@H]21

13
C4H5NOS2
H -1.200 1.514 3.134
C -0.555 -0.935 1.133
N -0.800 -0.405 2.376
H -0.388 -1.992 1.004
O -0.079 -1.927 -1.607
S -0.351 -0.476 -1.602
H 1.105 1.419 -1.687
H 1.531 0.146 -2.866
C -0.550 -0.035 0.107
H 1.943 -0.073 -1.136
C -0.992 0.877 2.289
C 1.230 0.348 -1.841
S -0.894 1.540 0.697
SMILES: C[S@@](=O)c1cncs1

32
C13H15NO3
C 1.480 -0.028 -4.058
O 1.445 -2.617 0.855
C -4.040 2.029 -0.079
C 1.087 -0.919 2.610
H 1.509 1.348 1.140
H 2.086 -0.523 2.457
C 0.073 -0.054 1.895
C -0.471 1.867 0.528
C -1.276 -0.383 1.926
H -1.598 -1.265 2.466
N 2.048 -1.505 0.214
C 1.548 0.011 -2.729
O 0.553 -3.257 2.752
H 1.642 -2.601 -1.476
C 1.014 -2.347 2.126
H 0.673 0.451 -4.592
C -1.824 1.523 0.565
C 2.640 -0.638 -1.926
H 0.875 -0.962 3.677
H 3.379 -1.077 -2.597
O -2.663 2.349 -0.115
H 3.140 0.097 -1.295
C 2.071 -1.702 -1.042
C -2.229 0.393 1.268
H -4.422 2.046 0.943
H -0.176 2.750 -0.021
H 2.235 -0.535 -4.645
H -4.230 1.049 -0.520
H -4.541 2.792 -0.666
H 0.778 0.520 -2.160
C 0.461 1.083 1.185
H -3.268 0.105 1.314
SMILES: C=CC/C=N/OC(=O)Cc1ccc(OC)cc1